Calculated geometry of COC(=O)[C@@]1(Cl)CSCC[C@H]2CCCN[C@H]21, C11H18ClNO2S (isolated molecules, Å, at the energy minimum)

34
C11H18ClNO2S
H -3.909 -0.769 -0.763
H -0.032 -1.316 3.925
H 3.773 0.545 -3.034
H -3.268 0.851 -0.498
H -0.808 -2.053 2.528
O 1.774 1.061 -2.813
H -1.666 -1.628 0.274
H -0.425 0.937 3.016
H 0.002 -0.393 -2.919
C 3.099 1.364 -3.269
C 1.091 -1.153 2.105
H 1.762 -0.879 0.233
C 0.186 0.361 0.450
C 1.666 0.900 -1.495
H 3.457 2.273 -2.793
S -2.198 -0.325 -2.287
H -1.646 1.323 0.979
H 3.012 1.497 -4.340
H -1.959 0.084 3.110
H 1.722 -0.360 2.533
H -0.191 -1.365 -1.458
Cl -0.545 2.287 -1.316
C 0.208 0.675 -1.057
C -2.182 -0.700 0.525
O 2.605 0.940 -0.740
C -0.224 -1.192 2.859
C -2.991 -0.192 -0.661
C -1.204 0.332 1.102
N 0.853 -0.923 0.678
H 0.742 1.180 0.929
H 1.626 -2.097 2.208
C -0.993 0.098 2.603
H -2.898 -0.948 1.314
C -0.440 -0.413 -1.926

Rotational constants (GHz): 0.570, 0.398, 0.287